## Enthalpies of isomers (calculated, gas phase, 298.15 K)

### C17H19BO4 (±0.9 kcal/mol)

isomer: ΔH relative to the lowest isomer listed (kcal/mol)
Cc1ccc(/C=C\COc2cc(CO)cc(B(O)O)c2)cc1: 0.0
C#Cc1ccccc1C(=O)[C@]12CCC[C@H](B(O)O)[C@H]1OCC2: 22.9

### C4H6F2O (±0.17 kcal/mol)

OC/C=C/C(F)F: 0.0
OC/C=C\C(F)F: 1.8

### C9H16BrN (±0.2 kcal/mol)

Br[C@H]1CNC[C@H]2CCCC[C@@H]21: 0.0
Br[C@H]1CNC[C@@H]2CCCC[C@@H]21: 2.2
Br[C@H]1CNC[C@H]2CCCC[C@H]21: 6.2
Br[C@H]1CNC[C@@H]2CCCC[C@H]21: 7.8